**Conformers of O=C(Nc1cc2ncccc2[nH]1)c1ccc(O)cc1 (calculated, isolated molecules, atoms numbered as in the SMILES, hydrogens last, ±0.004 eV)**

| conformer | shape | ΔE (eV) |
| --- | --- | --- |
| 1 | O1-C2-N3-C4 -2°; C2-N3-C4-C5 179°; O1-C2-C13-C14 -20°; C15-C16-O17-H28 0°; hydrogen bond N12-H···O1 2.00 Å | 0.000 |
| 2 | O1-C2-N3-C4 0°; C2-N3-C4-C5 -177°; O1-C2-C13-C14 -158°; C15-C16-O17-H28 -1°; hydrogen bond N12-H···O1 2.00 Å | 0.008 |
| 3 | O1-C2-N3-C4 161°; C2-N3-C4-C5 142°; O1-C2-C13-C14 -29°; C15-C16-O17-H28 1° | 0.278 |
| 4 | O1-C2-N3-C4 1°; C2-N3-C4-C5 6°; O1-C2-C13-C14 -157°; C15-C16-O17-H28 179° | 0.283 |